**Calculated conformers (isolated molecules, atoms numbered as in the SMILES, hydrogens last, from a machine-learned potential, ±0.1 kcal/mol)**

CC(=O)Cc1cnc[nH]1:

| conformer | shape | energy above the lowest (kcal/mol) |
| --- | --- | --- |
| 1 | C1-C2-C4-C5 -152°; C2-C4-C5-C6 146°; hydrogen bond N9-H···O3 2.17 Å | 0.00 |
| 2 | C1-C2-C4-C5 -122°; C2-C4-C5-C6 131° | 0.19 |
| 3 | C1-C2-C4-C5 -52°; C2-C4-C5-C6 -83° | 3.23 |

17
CC(=O)Cc1cnc[nH]1 conformer 1, 0.00 kcal/mol
C 2.097 -1.468 -1.292
C 0.964 -1.137 -0.363
O 0.838 -1.681 0.714
C -0.044 -0.123 -0.871
C -0.739 0.669 0.181
C -1.180 1.965 0.189
N -1.813 2.258 1.376
C -1.751 1.149 2.074
N -1.125 0.154 1.394
H 2.770 -0.612 -1.348
H 1.721 -1.647 -2.299
H 2.639 -2.336 -0.930
H -0.760 -0.710 -1.459
H 0.437 0.556 -1.575
H -1.081 2.700 -0.591
H -2.135 1.012 3.069
H -0.836 -0.749 1.732

17
CC(=O)Cc1cnc[nH]1 conformer 2, 0.19 kcal/mol
C -1.545 2.115 0.696
C -0.308 1.530 0.082
O 0.804 1.948 0.331
C -0.484 0.361 -0.876
C 0.273 -0.837 -0.412
C -0.082 -2.150 -0.265
N 0.981 -2.893 0.197
C 1.963 -2.033 0.330
N 1.592 -0.778 -0.033
H -1.292 2.960 1.328
H -2.238 2.423 -0.088
H -2.047 1.344 1.282
H -0.116 0.698 -1.849
H -1.533 0.097 -0.989
H -1.038 -2.600 -0.470
H 2.953 -2.261 0.685
H 2.117 0.076 0.052

17
CC(=O)Cc1cnc[nH]1 conformer 3, 3.23 kcal/mol
C -0.643 1.168 -1.698
C -0.032 -0.198 -1.871
O 0.535 -0.526 -2.888
C -0.167 -1.174 -0.707
C 0.280 -0.604 0.596
C 1.519 -0.490 1.166
N 1.449 0.169 2.373
C 0.182 0.455 2.533
N -0.570 0.014 1.487
H -0.516 1.743 -2.609
H -1.705 1.074 -1.466
H -0.172 1.684 -0.862
H 0.416 -2.057 -0.956
H -1.216 -1.475 -0.643
H 2.455 -0.850 0.774
H -0.249 0.967 3.376
H -1.566 0.099 1.394

CC(=O)Nc1cnc[nH]1:

| conformer | shape | energy above the lowest (kcal/mol) |
| --- | --- | --- |
| 1 | C1-C2-N4-C5 -179°; C2-N4-C5-C6 179°; hydrogen bond N9-H···O3 2.03 Å | 0.00 |
| 2 | C1-C2-N4-C5 -177°; C2-N4-C5-C6 -1° | 6.51 |
| 3 | C1-C2-N4-C5 0°; C2-N4-C5-C6 0° | 7.56 |

16
CC(=O)Nc1cnc[nH]1 conformer 1, 0.00 kcal/mol
C 2.226 0.561 1.714
C 0.880 0.118 1.206
O 0.026 -0.340 1.951
N 0.678 0.276 -0.131
C -0.497 -0.050 -0.811
C -0.832 0.066 -2.133
N -2.114 -0.398 -2.325
C -2.529 -0.780 -1.142
N -1.582 -0.589 -0.182
H 2.084 1.433 2.350
H 2.641 -0.235 2.325
H 2.924 0.811 0.918
H 1.423 0.653 -0.687
H -0.235 0.448 -2.942
H -3.494 -1.197 -0.918
H -1.599 -0.778 0.808

16
CC(=O)Nc1cnc[nH]1 conformer 2, 6.51 kcal/mol
C 1.338 -1.860 1.791
C 0.791 -1.329 0.490
O 0.815 -1.959 -0.545
N 0.232 -0.079 0.574
C -0.381 0.568 -0.499
C -0.583 0.239 -1.811
N -1.261 1.265 -2.445
C -1.458 2.180 -1.537
N -0.942 1.810 -0.325
H 0.582 -2.489 2.258
H 2.205 -2.476 1.575
H 1.615 -1.071 2.489
H 0.257 0.391 1.460
H -0.282 -0.657 -2.316
H -1.959 3.121 -1.680
H -0.969 2.347 0.521

16
CC(=O)Nc1cnc[nH]1 conformer 3, 7.56 kcal/mol
C -1.952 1.200 -0.323
C -1.101 0.748 -1.472
O -1.371 0.979 -2.634
N 0.042 0.037 -1.177
C 0.571 -0.348 0.052
C 0.222 -0.198 1.369
N 1.159 -0.814 2.178
C 2.048 -1.320 1.372
N 1.741 -1.068 0.063
H -2.807 1.728 -0.730
H -2.287 0.346 0.264
H -1.387 1.859 0.334
H 0.552 -0.223 -2.006
H -0.626 0.301 1.793
H 2.925 -1.873 1.657
H 2.272 -1.353 -0.739

COc1ccc(-c2cnc[nH]2)cc1:

| conformer | shape | energy above the lowest (kcal/mol) |
| --- | --- | --- |
| 1 | C1-O2-C3-C4 0°; C5-C6-C7-C8 29° | 0.00 |
| 2 | C1-O2-C3-C4 -1°; C5-C6-C7-C8 149° | 0.05 |

OCCc1cnc[nH]1:

| conformer | shape | energy above the lowest (kcal/mol) |
| --- | --- | --- |
| 1 | H9-O1-C2-C3 -179°; O1-C2-C3-C4 66°; C2-C3-C4-C5 128°; hydrogen bond N8-H···O1 2.24 Å | 0.00 |
| 2 | H9-O1-C2-C3 53°; O1-C2-C3-C4 -62°; C2-C3-C4-C5 92° | 1.64 |
| 3 | H9-O1-C2-C3 175°; O1-C2-C3-C4 178°; C2-C3-C4-C5 99° | 3.02 |
| 4 | H9-O1-C2-C3 -64°; O1-C2-C3-C4 -178°; C2-C3-C4-C5 106° | 3.52 |

16
OCCc1cnc[nH]1 conformer 1, 0.00 kcal/mol
O 1.340 -0.827 1.565
C -0.003 -1.284 1.387
C -0.837 -0.093 0.957
C -0.462 0.441 -0.382
C -1.193 0.719 -1.505
N -0.389 1.225 -2.503
C 0.815 1.249 -1.986
N 0.827 0.793 -0.706
H 1.884 -1.573 1.821
H -0.389 -1.687 2.325
H -0.041 -2.064 0.623
H -1.885 -0.389 0.925
H -0.742 0.681 1.721
H -2.251 0.589 -1.648
H 1.708 1.581 -2.487
H 1.619 0.641 -0.106

16
OCCc1cnc[nH]1 conformer 2, 1.64 kcal/mol
O -1.078 -2.015 0.790
C -1.721 -0.781 0.557
C -1.143 -0.058 -0.658
C 0.296 0.272 -0.464
C 1.445 -0.405 -0.776
N 2.558 0.259 -0.303
C 2.087 1.325 0.291
N 0.728 1.381 0.231
H -0.132 -1.844 0.833
H -1.655 -0.135 1.440
H -2.771 -1.012 0.389
H -1.722 0.848 -0.852
H -1.242 -0.704 -1.529
H 1.531 -1.327 -1.326
H 2.673 2.086 0.777
H 0.146 2.110 0.600

16
OCCc1cnc[nH]1 conformer 3, 3.02 kcal/mol
O -2.756 1.347 -0.018
C -1.763 0.341 0.101
C -0.455 0.941 -0.384
C 0.684 -0.010 -0.262
C 1.302 -0.833 -1.163
N 2.302 -1.568 -0.562
C 2.289 -1.194 0.692
N 1.329 -0.258 0.931
H -3.605 0.968 0.216
H -2.009 -0.534 -0.506
H -1.663 0.013 1.141
H -0.568 1.230 -1.428
H -0.260 1.855 0.180
H 1.085 -0.933 -2.212
H 2.944 -1.557 1.465
H 1.143 0.192 1.808

16
OCCc1cnc[nH]1 conformer 4, 3.52 kcal/mol
O -1.452 -2.165 1.738
C -0.807 -1.512 0.660
C -0.556 -0.035 0.945
C 0.077 0.670 -0.203
C -0.410 1.566 -1.114
N 0.558 1.921 -2.029
C 1.621 1.244 -1.677
N 1.387 0.469 -0.582
H -0.864 -2.156 2.495
H -1.473 -1.610 -0.194
H 0.132 -2.015 0.405
H -1.508 0.443 1.170
H 0.067 0.059 1.840
H -1.403 1.979 -1.158
H 2.578 1.271 -2.168
H 2.052 -0.128 -0.127

c1ncc(C2CCC2)[nH]1:

| conformer | shape | energy above the lowest (kcal/mol) |
| --- | --- | --- |
| 1 | C3-C4-C5-C6 127° | 0.00 |
| 2 | C3-C4-C5-C6 -105° | 0.18 |
| 3 | C3-C4-C5-C6 53° | 0.81 |
| 4 | C3-C4-C5-C6 -131° | 1.45 |

19
c1ncc(C2CCC2)[nH]1 conformer 1, 0.00 kcal/mol
C 2.988 -0.048 0.349
N 3.154 0.658 -0.741
C 1.880 0.882 -1.216
C 0.939 0.306 -0.405
C -0.537 0.263 -0.467
C -1.287 -1.094 -0.398
C -2.410 -0.376 0.379
C -1.386 0.717 0.749
N 1.671 -0.290 0.600
H 3.771 -0.410 0.991
H 1.708 1.447 -2.116
H -0.858 0.807 -1.355
H -1.529 -1.586 -1.337
H -0.754 -1.797 0.244
H -3.166 0.013 -0.302
H -2.901 -0.914 1.186
H -1.710 1.754 0.780
H -0.878 0.476 1.684
H 1.303 -0.810 1.375

19
c1ncc(C2CCC2)[nH]1 conformer 2, 0.18 kcal/mol
C -1.569 -2.436 1.223
N -2.357 -2.094 0.237
C -1.819 -0.925 -0.261
C -0.699 -0.561 0.436
C 0.245 0.572 0.302
C 1.658 0.330 -0.299
C 1.536 1.702 -0.995
C 0.005 1.595 -0.828
N -0.552 -1.546 1.389
H -1.680 -3.306 1.846
H -2.274 -0.409 -1.088
H 0.347 1.099 1.254
H 2.486 0.169 0.388
H 1.621 -0.485 -1.022
H 1.931 1.795 -2.003
H 1.946 2.497 -0.376
H -0.558 2.493 -0.587
H -0.446 1.107 -1.692
H 0.177 -1.597 2.077

19
c1ncc(C2CCC2)[nH]1 conformer 3, 0.81 kcal/mol
C 1.509 -2.564 -1.154
N 1.520 -2.738 0.145
C 0.869 -1.637 0.657
C 0.463 -0.792 -0.343
C -0.263 0.501 -0.330
C 0.265 1.667 0.545
C -1.200 2.052 0.837
C -1.601 0.615 0.445
N 0.884 -1.407 -1.501
H 1.932 -3.232 -1.883
H 0.730 -1.517 1.718
H -0.407 0.853 -1.354
H 0.755 1.271 1.434
H 0.915 2.400 0.073
H -1.447 2.397 1.837
H -1.568 2.775 0.110
H -2.523 0.462 -0.112
H -1.588 -0.049 1.308
H 0.754 -1.055 -2.431

19
c1ncc(C2CCC2)[nH]1 conformer 4, 1.45 kcal/mol
C 2.150 -1.207 -1.389
N 1.855 -2.415 -0.984
C 0.735 -2.261 -0.195
C 0.354 -0.948 -0.124
C -0.760 -0.280 0.589
C -1.614 0.694 -0.275
C -0.870 1.889 0.361
C -0.348 0.941 1.464
N 1.278 -0.281 -0.900
H 2.974 -0.939 -2.028
H 0.262 -3.103 0.281
H -1.325 -1.050 1.110
H -1.544 0.571 -1.354
H -2.662 0.667 0.016
H -0.071 2.272 -0.275
H -1.475 2.734 0.682
H -0.947 1.002 2.370
H 0.705 1.009 1.731
H 1.304 0.707 -1.078

C#Cc1ccc(-c2ccccc2)[nH]1:

| conformer | shape | energy above the lowest (kcal/mol) |
| --- | --- | --- |
| 1 | C5-C6-C7-C8 153° | 0.00 |
| 2 | C5-C6-C7-C8 90° | 2.97 |